Bonds broken and formed, calculated (gas phase, 298.15 K, bond dissociation enthalpies in kJ/mol, ±2 kJ/mol)

C#Cc1ccccc1C=NO + methane, C -> Cc1ccccc1C=NO + acetylene, C#C; broken C-C in C#Cc1ccccc1C=NO 585.4, C-H in methane, C 438.0; formed C-C in Cc1ccccc1C=NO 429.4, C-H in acetylene, C#C 557.2; ΔH 1023.4 - 986.6 = 36.8 kJ/mol

C#Cc1cccn1C + methane, C -> ethane, CC + C#Cc1ccc[nH]1; broken C-N in C#Cc1cccn1C 325.2, C-H in methane, C 438.0; formed C-C in ethane, CC 376.5, N-H in C#Cc1ccc[nH]1 389.0; ΔH 763.2 - 765.5 = -2.3 kJ/mol